# Tautomeric equilibria, computed (isolated molecules, 298.15 K, ±0.3 kcal/mol)

tautomer A	tautomer B	ΔH (A to B) (kcal/mol)	ΔG (A to B) (kcal/mol)	B at equilibrium (%)
CC(=O)C1CN1	CC(O)=C1CN1	23.7	23.6	<1
CC(=O)C1CN1	C=C(O)C1CN1	11.3	12.2	<1
CC(=O)NC1CN1	C=C(O)NC1CN1	23.2	24.4	<1
CC(=O)NC1CN1	CC(O)=NC1CN1	7.1	8.6	<1
CC(=O)OC1CN1	C=C(O)OC1CN1	23.8	25.0	<1